Computed geometry (isolated molecules, Å, at the energy minimum):

**CC(=O)OCOc1cccc(C(N)=O)c1, C10H11NO4**

Rotational constants (GHz): 0.992, 0.344, 0.278

26
CC(=O)OCOc1cccc(C(N)=O)c1 C10H11NO4
C -1.504 -3.473 1.608
C -2.232 -2.537 0.696
O -3.055 -2.838 -0.122
O -1.843 -1.252 0.931
C -2.416 -0.273 0.082
O -1.742 -0.185 -1.136
C -0.498 0.386 -1.134
C 0.056 0.604 -2.395
C 1.311 1.178 -2.506
C 2.019 1.552 -1.366
C 1.459 1.331 -0.112
C 2.162 1.679 1.164
N 3.161 2.603 1.065
O 1.872 1.152 2.222
C 0.205 0.731 0.012
H -0.434 -3.288 1.550
H -1.733 -4.496 1.332
H -1.816 -3.287 2.634
H -2.354 0.662 0.635
H -3.437 -0.542 -0.163
H -0.510 0.312 -3.268
H 1.743 1.331 -3.484
H 3.011 1.970 -1.464
H 3.193 3.226 0.280
H 3.547 2.927 1.933
H -0.165 0.528 1.005

**C#CCC(=O)[C@H](O)[Si](C)(C)C, C8H14O2Si**

Rotational constants (GHz): 1.132, 0.786, 0.619

25
C#CCC(=O)[C@H](O)[Si](C)(C)C C8H14O2Si
C -0.009 -3.283 1.381
C 0.673 -2.666 0.603
C 1.492 -1.929 -0.353
C 0.711 -1.128 -1.385
O 1.172 -0.968 -2.498
C -0.582 -0.488 -1.008
O -1.202 0.061 -2.161
Si -0.365 0.988 0.205
C 0.912 2.115 -0.551
C 0.159 0.443 1.913
C -2.031 1.808 0.292
H -0.605 -3.829 2.069
H 2.145 -2.603 -0.904
H 2.135 -1.224 0.181
H -1.227 -1.246 -0.552
H -0.564 -0.075 -2.876
H 1.897 1.647 -0.588
H 1.004 3.035 0.029
H 0.631 2.384 -1.569
H 1.143 -0.025 1.934
H 0.197 1.318 2.566
H -0.553 -0.263 2.341
H -2.777 1.136 0.720
H -1.989 2.701 0.916
H -2.366 2.093 -0.704